## Acidities of CC(=O)CC1=NNCC1, computed (isolated molecules, 298.15 K, from a machine-learned potential, ±2 kJ/mol)

ion formed: atom, deprotonation enthalpy (kJ/mol)
- CC(=O)[CH-]C1=NNCC1: C, 1460
- [CH2-]C(=O)CC1=NNCC1: C, 1510
- CC(=O)CC1=N[N-]CC1: N, 1533